## Calculated reaction enthalpies from bond strengths (isolated molecules, 298.15 K, bond dissociation enthalpies in kJ/mol, ±2 kJ/mol)

O=Cc1nc(Cl)c[nH]1 + methane (C) → Cc1c[nH]c(C=O)n1 + hydrogen chloride (Cl)
Broken: C-Cl in O=Cc1nc(Cl)c[nH]1 416.6, C-H in methane (C) 438.0
Formed: C-C in Cc1c[nH]c(C=O)n1 460.1, Cl-H in hydrogen chloride (Cl) 431.1
ΔH = 854.6 - 891.2 = -36.6 kJ/mol

O=Cc1ncc[nH]1 + hydrogen bromide (Br) → O=CBr + imidazole (c1c[nH]cn1)
Broken: C-C in O=Cc1ncc[nH]1 443.1, Br-H in hydrogen bromide (Br) 364.7
Formed: C-Br in O=CBr 283.1, C-H in imidazole (c1c[nH]cn1) 488.9
ΔH = 807.8 - 772.0 = 35.8 kJ/mol